Effects of one substituent (calculated, isolated molecules, 298.15 K, ±0.02 eV):

Bond dissociation enthalpy:

substituent: molecule, product, bond dissociation enthalpy (eV)
- tert-butyl: CC(C)(C)c1cccc(O)c1, CC(C)(C)c1[c]c(O)ccc1 + [H], 4.860
- dimethylamino: CN(C)c1cccc(O)c1, CN(C)c1[c]c(O)ccc1 + [H], 4.876
- isopropyl: CC(C)c1cccc(O)c1, CC(C)c1[c]c(O)ccc1 + [H], 4.886
- carbamoyl: NC(=O)c1cccc(O)c1, NC(=O)c1[c]c(O)ccc1 + [H], 4.892
- H: Oc1ccccc1, Oc1[c]cccc1 + [H], 4.910
- 2-hydroxyethyl: OCCc1cccc(O)c1, OCCc1[c]c(O)ccc1 + [H], 4.914
- acetyl: CC(=O)c1cccc(O)c1, CC(=O)c1[c]c(O)ccc1 + [H], 4.917
- aminomethyl: NCc1cccc(O)c1, NCc1[c]c(O)ccc1 + [H], 4.924
- benzyl: Oc1cccc(Cc2ccccc2)c1, Oc1[c]c(Cc2ccccc2)ccc1 + [H], 4.924
- chloromethyl: Oc1cccc(CCl)c1, Oc1[c]c(CCl)ccc1 + [H], 4.937
- amino: Nc1cccc(O)c1, Nc1[c]c(O)ccc1 + [H], 4.960
- chloro: Oc1cccc(Cl)c1, Oc1[c]c(Cl)ccc1 + [H], 4.994
- nitro: O=[N+]([O-])c1cccc(O)c1, O=[N+]([O-])c1[c]c(O)ccc1 + [H], 5.042

- 4-aminophenyl: CC(=O)Nc1cccc(Cc2ccc(N)cc2)c1, CC(=O)Nc1c[c]ccc1 + [CH2]c1ccc(N)cc1, 3.911
- phenyl: CC(=O)Nc1cccc(Cc2ccccc2)c1, CC(=O)Nc1c[c]ccc1 + [CH2]c1ccccc1, 3.939
- amino: CC(=O)Nc1cccc(CN)c1, CC(=O)Nc1c[c]ccc1 + [CH2]N, 4.144
- methyl: CCc1cccc(NC(C)=O)c1, [CH2]C + CC(=O)Nc1c[c]ccc1, 4.437
- trifluoromethoxy: CC(=O)Nc1cccc(COC(F)(F)F)c1, CC(=O)Nc1c[c]ccc1 + [CH2]OC(F)(F)F, 4.453
- ethyl: CCCc1cccc(NC(C)=O)c1, [CH2]CC + CC(=O)Nc1c[c]ccc1, 4.464
- allyl: C=CCCc1cccc(NC(C)=O)c1, [CH2]CC=C + CC(=O)Nc1c[c]ccc1, 4.475
- H: CC(=O)Nc1cccc(C)c1, CC(=O)Nc1c[c]ccc1 + [CH3], 4.476
- trifluoromethyl: CC(=O)Nc1cccc(CC(F)(F)F)c1, CC(=O)Nc1c[c]ccc1 + [CH2]C(F)(F)F, 4.578

Deprotonation enthalpy:

substituent: molecule, product, deprotonation enthalpy (eV)
- methylsulfonyl: CS(=O)(=O)C1CCN(C(N)=O)C(=O)C1, CS(=O)(=O)C1[CH-]C(=O)N(C(N)=O)CC1, 14.807
- fluoro: NC(=O)N1CCC(F)CC1=O, NC(=O)N1CCC(F)[CH-]C1=O, 15.048
- acetoxy: CC(=O)OC1CCN(C(N)=O)C(=O)C1, CC(=O)OC1[CH-]C(=O)N(C(N)=O)CC1, 15.090
- trifluoromethyl: NC(=O)N1CCC(C(F)(F)F)CC1=O, NC(=O)N1CCC(C(F)(F)F)[CH-]C1=O, 15.110
- hydroxy: NC(=O)N1CCC(O)CC1=O, NC(=O)N1CCC(O)[CH-]C1=O, 15.117
- acetamido: CC(=O)NC1CCN(C(N)=O)C(=O)C1, CC(=O)NC1[CH-]C(=O)N(C(N)=O)CC1, 15.121
- mercapto: NC(=O)N1CCC(S)CC1=O, NC(=O)N1CCC(S)[CH-]C1=O, 15.144
- methylthio: CSC1CCN(C(N)=O)C(=O)C1, CSC1[CH-]C(=O)N(C(N)=O)CC1, 15.187
- acetyl: CC(=O)C1CCN(C(N)=O)C(=O)C1, CC(=O)C1[CH-]C(=O)N(C(N)=O)CC1, 15.215
- carboxy: NC(=O)N1CCC(C(=O)O)CC1=O, NC(=O)N1CCC(C(=O)O)[CH-]C1=O, 15.230
- hydroxymethyl: NC(=O)N1CCC(CO)CC1=O, NC(=O)N1CCC(CO)[CH-]C1=O, 15.285
- methoxycarbonyl: COC(=O)C1CCN(C(N)=O)C(=O)C1, COC(=O)C1[CH-]C(=O)N(C(N)=O)CC1, 15.306
- methoxy: COC1CCN(C(N)=O)C(=O)C1, COC1[CH-]C(=O)N(C(N)=O)CC1, 15.349
- aminomethyl: NCC1CCN(C(N)=O)C(=O)C1, NCC1[CH-]C(=O)N(C(N)=O)CC1, 15.383
- vinyl: C=CC1CCN(C(N)=O)C(=O)C1, C=CC1[CH-]C(=O)N(C(N)=O)CC1, 15.383
- amino: NC(=O)N1CCC(N)CC1=O, NC(=O)N1CCC(N)[CH-]C1=O, 15.413
- tert-butyl: CC(C)(C)C1CCN(C(N)=O)C(=O)C1, CC(C)(C)C1[CH-]C(=O)N(C(N)=O)CC1, 15.431
- methyl: CC1CCN(C(N)=O)C(=O)C1, CC1[CH-]C(=O)N(C(N)=O)CC1, 15.499
- ethyl: CCC1CCN(C(N)=O)C(=O)C1, CCC1[CH-]C(=O)N(C(N)=O)CC1, 15.514
- H: NC(=O)N1CCCCC1=O, NC(=O)N1CCC[CH-]C1=O, 15.537